**Electron affinities of radicals (computed, isolated molecules, 298.15 K, machine-learned potential, ±2 kJ/mol)**

radical	anion	electron affinity (kJ/mol)
NC1C[CH]C(=O)C(C=O)C1	NC1C[CH-]C(=O)C(C=O)C1	203.1
C=C[C](SC=CB(O)O)S(C)=O	C=C[C-](SC=CB(O)O)S(C)=O	212.3
[CH2]S(=O)C(C=C)SC=CB(O)O	C=CC(SC=CB(O)O)S([CH2-])=O	234.0
CP(C)(=O)c1cccc(C[O])c1	CP(C)(=O)c1cccc(C[O-])c1	241.8
[N-]=[N+]=CCC([O])CF	[N-]=[N+]=CCC([O-])CF	259.7
NC1CCC(=O)[C](C=O)C1	NC1CCC(=O)[C-](C=O)C1	262.9
C=CC(SC=CB([O])O)S(C)=O	C=CC(SC=CB([O-])O)S(C)=O	340.6
N#CC1=CC(c2ccccc2)=N[N]1	N#Cc1cc(-c2ccccc2)n[n-]1	356.1